# Molecules in contact (computed, isolated molecules, best geometry found, against the relaxed molecules far apart, from a machine-learned potential, ±0.1 kcal/mol)

pair: energy gained on contact (kcal/mol)
O=CB(O)O with Cc1ccccc1: 5.0
NCCC=C=O with c1cnc[nH]1: 7.6
c1cc[nH+]cc1 with O=c1cc[nH]c(=O)[nH]1: 23.2
CC(=O)/C=N/N with CN: 7.3
C[S@@](=O)C[P@@H]Br with Oc1ccccc1: 10.7
CS(=O)(=O)CS with N: 7.2

23
O=CB(O)O and Cc1ccccc1, energy gained on contact 5.0 kcal/mol
O 3.89 2.08 2.43
C 3.11 1.14 2.44
B 1.97 1.07 1.31
O 1.10 0.04 1.32
O 1.94 2.07 0.40
H 3.21 0.36 3.21
H 0.45 0.07 0.61
H 2.65 2.70 0.60
C -0.55 -2.69 -1.34
C -1.02 -1.30 -1.01
C -0.48 -0.19 -1.65
C -0.88 1.10 -1.31
C -1.85 1.29 -0.33
C -2.40 0.19 0.32
C -1.99 -1.09 -0.02
H -0.20 -2.75 -2.37
H -1.35 -3.42 -1.21
H 0.28 -2.98 -0.69
H 0.27 -0.33 -2.42
H -0.44 1.95 -1.81
H -2.16 2.29 -0.06
H -3.14 0.33 1.09
H -2.41 -1.95 0.49

22
NCCC=C=O and c1cnc[nH]1, energy gained on contact 7.6 kcal/mol
N -0.57 1.83 0.09
C 0.84 2.18 0.28
C 1.67 1.71 -0.91
C 1.62 0.22 -1.13
C 2.67 -0.54 -0.96
O 3.61 -1.21 -0.81
H -0.92 2.28 -0.75
H -1.12 2.20 0.86
H 0.99 3.26 0.41
H 1.19 1.68 1.18
H 2.70 2.03 -0.75
H 1.32 2.22 -1.81
H 0.71 -0.27 -1.44
C -2.54 -1.56 0.47
C -2.43 -2.89 0.78
N -1.12 -3.24 0.97
C -0.44 -2.13 0.78
N -1.25 -1.08 0.47
H -3.38 -0.93 0.26
H -3.22 -3.61 0.87
H 0.63 -2.02 0.85
H -0.97 -0.12 0.30

24
c1cc[nH+]cc1 and O=c1cc[nH]c(=O)[nH]1, energy gained on contact 23.2 kcal/mol
C -3.23 -2.90 1.56
C -3.38 -2.36 0.29
C -2.46 -1.43 -0.15
N -1.45 -1.06 0.65
C -1.29 -1.56 1.88
C -2.17 -2.50 2.37
H -3.94 -3.63 1.92
H -4.19 -2.65 -0.36
H -2.50 -0.96 -1.12
H -0.77 -0.34 0.29
H -0.44 -1.19 2.44
H -2.04 -2.90 3.36
O 0.03 0.92 -0.27
C 1.12 1.35 -0.65
C 2.32 0.57 -0.83
C 3.44 1.18 -1.26
N 3.48 2.52 -1.52
C 2.39 3.35 -1.37
O 2.41 4.53 -1.60
N 1.25 2.68 -0.94
H 2.29 -0.49 -0.63
H 4.37 0.65 -1.41
H 4.33 2.96 -1.83
H 0.43 3.26 -0.82